Calculated positions (Å), relaxed molecules. Atoms in no particular order

atom,x (Å),y (Å),z (Å)
O1,-1.759,1.171,-2.636
H2,2.184,-1.107,1.243
H3,1.023,-1.688,0.077
C4,1.131,-1.385,1.118
C5,-1.085,2.150,-2.460
H6,0.726,-2.234,3.107
H7,-1.458,1.068,0.089
H8,0.724,2.649,-1.441
N9,0.580,0.858,0.335
H10,0.443,-3.980,0.602
C11,0.440,-3.715,1.651
H12,0.178,-4.487,2.359
C13,-0.451,1.383,-0.188
H14,-1.435,2.837,-4.159
H15,-0.731,3.401,-0.800
O16,-0.924,3.112,-3.386
C17,0.750,-2.484,2.054
C18,-0.323,2.470,-1.202
C19,0.345,-0.117,1.340
O20,-0.357,0.097,2.297

Bonds of each atom but hydrogen, with their lengths:
O1: C5 1.202
C4: H2 1.096, H3 1.090, C17 1.493, C19 1.508
C5: O1 1.202, O16 1.345, C18 1.505
N9: C13 1.270, C19 1.420
C11: H10 1.082, H12 1.080, C17 1.332
C13: H7 1.091, N9 1.270, C18 1.492
O16: C5 1.345, H14 0.967
C17: C4 1.493, H6 1.083, C11 1.332
C18: C5 1.505, H8 1.089, C13 1.492, H15 1.093
C19: C4 1.508, N9 1.420, O20 1.206
O20: C19 1.206

Double bonds: O1=C5, N9=C13, C11=C17, C19=O20

SMILES: C=CCC(=O)/N=C/CC(=O)O

Atoms in the order of the SMILES: C11, C17, C4, C19, O20, N9, C13, C18, C5, O1, O16

---

atom,x (Å),y (Å),z (Å)
H1,3.015,1.642,-1.236
H2,-4.607,-1.201,-1.809
H3,0.877,-0.856,2.350
C4,-1.041,-1.275,1.252
C5,-1.517,-0.684,0.121
C6,-3.713,-1.050,-1.257
C7,0.410,0.277,0.556
C8,-2.699,-0.875,-0.628
H9,1.529,0.946,-1.885
H10,2.205,1.200,1.095
O11,-0.636,0.267,-0.316
H12,2.669,-0.076,-1.014
H13,-1.533,-2.055,1.805
C14,1.506,1.231,0.261
H15,1.097,2.243,0.223
C16,0.211,-0.649,1.532
C17,2.225,0.916,-1.050

Bonds of each atom but hydrogen, with their lengths:
C4: C5 1.362, H13 1.075, C16 1.428
C5: C4 1.362, C8 1.412, O11 1.368
C6: H2 1.061, C8 1.206
C7: O11 1.362, C14 1.483, C16 1.360
C8: C5 1.412, C6 1.206
O11: C5 1.368, C7 1.362
C14: C7 1.483, H10 1.089, H15 1.092, C17 1.528
C16: H3 1.075, C4 1.428, C7 1.360
C17: H1 1.089, H9 1.087, H12 1.087, C14 1.528

Triple bond: C6#C8
Aromatic bonds: C4:C5, C4:C16, C5:O11, C7:O11, C7:C16

SMILES: C#Cc1ccc(CC)o1

Atoms in the order of the SMILES: C6, C8, C5, C4, C16, C7, C14, C17, O11